Computed enthalpies of homolysis (isolated molecules, 298.15 K, some bonds left out, ±0.02 eV)

**C=CC1CCCC(Br)O1**

bond,radicals formed,enthalpy of homolysis (eV)
C-C,[CH]=C (vinyl radical) + BrC1CCC[CH]O1,4.316
C-Br,C=CC1CCC[CH]O1 + [Br] (bromine atom),3.083
C-H,[CH]=CC1CCCC(Br)O1 + [H] (hydrogen atom),4.851
C-H,C=[C]C1CCCC(Br)O1 + [H] (hydrogen atom),4.758
C-H,C=C[C]1CCCC(Br)O1 + [H] (hydrogen atom),3.588
C-H,C=CC1[CH]CCC(Br)O1 + [H] (hydrogen atom),4.364
C-H,C=CC1C[CH]CC(Br)O1 + [H] (hydrogen atom),4.335
C-H,C=CC1CCC[C](Br)O1 + [H] (hydrogen atom),4.247

**CC(CCCc1ccccc1)C(F)(F)F**

bond,radicals formed,enthalpy of homolysis (eV)
C-C,[CH3] (methyl radical) + FC(F)(F)[CH]CCCc1ccccc1,3.936
C-C,C[CH]C(F)(F)F + [CH2]CCc1ccccc1,3.904
C-C,[CH2]C(C)C(F)(F)F + [CH2]Cc1ccccc1,3.917
C-C,[CH2]CC(C)C(F)(F)F + [CH2]c1ccccc1 (benzyl radical),3.346
C-C,[CH2]CCC(C)C(F)(F)F + [c]1ccccc1 (phenyl radical),4.452
C-C,C[CH]CCCc1ccccc1 + F[C](F)F,4.317
C-F,CC(CCCc1ccccc1)[C](F)F + [F] (fluorine atom),5.536
C-H,[CH2]C(CCCc1ccccc1)C(F)(F)F + [H] (hydrogen atom),4.437
C-H,C[C](CCCc1ccccc1)C(F)(F)F + [H] (hydrogen atom),4.273
C-H,CC([CH]CCc1ccccc1)C(F)(F)F + [H] (hydrogen atom),4.266
C-H,CC(C[CH]Cc1ccccc1)C(F)(F)F + [H] (hydrogen atom),4.268
C-H,CC(CC[CH]c1ccccc1)C(F)(F)F + [H] (hydrogen atom),3.862
C-H,CC(CCCc1[c]cccc1)C(F)(F)F + [H] (hydrogen atom),4.873
C-H,CC(CCCc1c[c]ccc1)C(F)(F)F + [H] (hydrogen atom),4.878
C-H,CC(CCCc1cc[c]cc1)C(F)(F)F + [H] (hydrogen atom),4.899

**COCNc1cccc(C(C)C)c1**

bond,radicals formed,enthalpy of homolysis (eV)
C-O,[CH3] (methyl radical) + CC(C)c1cccc(NC[O])c1,3.670
C-O,C[O] (methoxy radical) + [CH2]Nc1cccc(C(C)C)c1,3.515
C-N,[CH2]OC + CC(C)c1cccc([NH])c1,3.208
C-N,COC[NH] + CC(C)c1c[c]ccc1,4.407
C-C,COCNc1c[c]ccc1 + C[CH]C (isopropyl radical),4.365
C-C,C[CH]c1cccc(NCOC)c1 + [CH3] (methyl radical),3.334
C-H,[CH2]OCNc1cccc(C(C)C)c1 + [H] (hydrogen atom),4.195
C-H,CO[CH]Nc1cccc(C(C)C)c1 + [H] (hydrogen atom),4.063
N-H,COC[N]c1cccc(C(C)C)c1 + [H] (hydrogen atom),3.906
C-H,COCNc1[c]ccc(C(C)C)c1 + [H] (hydrogen atom),4.908
C-H,COCNc1c[c]cc(C(C)C)c1 + [H] (hydrogen atom),4.866
C-H,COCNc1cc[c]c(C(C)C)c1 + [H] (hydrogen atom),4.907
C-H,COCNc1cccc([C](C)C)c1 + [H] (hydrogen atom),3.772
C-H,[CH2]C(C)c1cccc(NCOC)c1 + [H] (hydrogen atom),4.406
C-H,COCNc1[c]c(C(C)C)ccc1 + [H] (hydrogen atom),4.885

**NC(=O)c1cc(Cc2ccccc2)on1**

bond,radicals formed,enthalpy of homolysis (eV)
C-N,[NH2] (amino radical) + O=[C]c1cc(Cc2ccccc2)on1,4.527
C-C,N[C]=O + [c]1cc(Cc2ccccc2)on1,4.601
C-C,NC(=O)c1c[c]on1 + [CH2]c1ccccc1 (benzyl radical),4.365
C-C,[CH2]c1cc(C(N)=O)no1 + [c]1ccccc1 (phenyl radical),3.936
C-H,NC(=O)c1[c]c(Cc2ccccc2)on1 + [H] (hydrogen atom),5.354
C-H,NC(=O)c1cc([CH]c2ccccc2)on1 + [H] (hydrogen atom),3.550
C-H,NC(=O)c1cc(Cc2[c]cccc2)on1 + [H] (hydrogen atom),4.897
C-H,NC(=O)c1cc(Cc2c[c]ccc2)on1 + [H] (hydrogen atom),4.894
C-H,NC(=O)c1cc(Cc2cc[c]cc2)on1 + [H] (hydrogen atom),4.903

**C#CCC(=O)CNC(C)=O**

bond,radicals formed,enthalpy of homolysis (eV)
C-C,[C]#C + [CH2]C(=O)CNC(C)=O,5.097
C-C,C#C[CH2] + CC(=O)NC[C]=O,3.205
C-C,C#CC[C]=O + [CH2]NC(C)=O,3.459
C-N,C#CCC([CH2])=O + CC([NH])=O,3.923
C-N,C#CCC(=O)C[NH] + C[C]=O (acetyl radical),4.217
C-C,C#CCC(=O)CN[C]=O + [CH3] (methyl radical),3.865
C-H,[C]#CCC(=O)CNC(C)=O + [H] (hydrogen atom),5.810
C-H,C#C[CH]C(=O)CNC(C)=O + [H] (hydrogen atom),3.626
C-H,C#CCC(=O)[CH]NC(C)=O + [H] (hydrogen atom),3.481
N-H,C#CCC(=O)C[N]C(C)=O + [H] (hydrogen atom),4.726
C-H,C#CCC(=O)CNC([CH2])=O + [H] (hydrogen atom),4.271

**COC(=O)CNC(=O)c1cccc(C=O)c1**

bond,radicals formed,enthalpy of homolysis (eV)
C-O,[CH3] (methyl radical) + [O]C(=O)CNC(=O)c1cccc(C=O)c1,3.906
C-O,C[O] (methoxy radical) + O=[C]CNC(=O)c1cccc(C=O)c1,4.446
C-C,CO[C]=O + [CH2]NC(=O)c1cccc(C=O)c1,3.770
C-N,[CH2]C(=O)OC + [NH]C(=O)c1cccc(C=O)c1,3.970
C-N,COC(=O)C[NH] + O=[C]c1cccc(C=O)c1,4.234
C-C,COC(=O)CN[C]=O + O=Cc1c[c]ccc1,4.426
C-C,COC(=O)CNC(=O)c1c[c]ccc1 + [CH]=O (formyl radical),4.292
C-H,[CH2]OC(=O)CNC(=O)c1cccc(C=O)c1 + [H] (hydrogen atom),4.349
C-H,COC(=O)[CH]NC(=O)c1cccc(C=O)c1 + [H] (hydrogen atom),3.659
N-H,COC(=O)C[N]C(=O)c1cccc(C=O)c1 + [H] (hydrogen atom),4.726
C-H,COC(=O)CNC(=O)c1[c]ccc(C=O)c1 + [H] (hydrogen atom),4.829
C-H,COC(=O)CNC(=O)c1c[c]cc(C=O)c1 + [H] (hydrogen atom),4.904
C-H,COC(=O)CNC(=O)c1cc[c]c(C=O)c1 + [H] (hydrogen atom),4.926
C-H,COC(=O)CNC(=O)c1cccc([C]=O)c1 + [H] (hydrogen atom),3.953
C-H,COC(=O)CNC(=O)c1[c]c(C=O)ccc1 + [H] (hydrogen atom),4.858

**[C-]#[N+]CCC(=O)O**

bond,radicals formed,enthalpy of homolysis (eV)
C-C,[C-]#[N+][CH2] + [CH2]C(=O)O,3.486
C-C,[C-]#[N+]C[CH2] + O=[C]O,4.054
C-O,[C-]#[N+]CC[C]=O + [OH] (hydroxyl radical),4.778
C-H,[C-]#[N+][CH]CC(=O)O + [H] (hydrogen atom),4.071
C-H,[C-]#[N+]C[CH]C(=O)O + [H] (hydrogen atom),4.183
O-H,[C-]#[N+]CCC([O])=O + [H] (hydrogen atom),4.842

**Cc1ncc(-c2ccccc2)cn1**

bond,radicals formed,enthalpy of homolysis (eV)
C-C,[CH3] (methyl radical) + [c]1ncc(-c2ccccc2)cn1,4.467
C-C,Cc1nc[c]cn1 + [c]1ccccc1 (phenyl radical),5.194
C-H,[CH2]c1ncc(-c2ccccc2)cn1 + [H] (hydrogen atom),3.979
C-H,Cc1n[c]c(-c2ccccc2)cn1 + [H] (hydrogen atom),4.585
C-H,Cc1ncc(-c2[c]cccc2)cn1 + [H] (hydrogen atom),4.888
C-H,Cc1ncc(-c2c[c]ccc2)cn1 + [H] (hydrogen atom),4.893
C-H,Cc1ncc(-c2cc[c]cc2)cn1 + [H] (hydrogen atom),4.905